Computed reaction enthalpies from bond strengths (gas phase, 298.15 K, bond dissociation enthalpies in kJ/mol, machine-learned potential, ±2 kJ/mol):

OCCc1cccc(F)c1 + hydrogen ([H][H]) -> water (O) + CCc1cccc(F)c1
Broken: O-C in OCCc1cccc(F)c1 400, H-H in hydrogen ([H][H]) 435
Formed: O-H in water (O) 496, C-H in CCc1cccc(F)c1 426
ΔH = 835 - 922 = -87 kJ/mol